**Bond lengths and angles (calculated, isolated molecules, atoms numbered as in the SMILES, hydrogens last)**

c1ccc2c(/N=N/[C@]34CCCC[C@H]3CCOC4)cncc2c1

bond	length (Å)
C1:C2	1.414
C2:C3	1.372
C3:C4	1.416
C4:C5	1.418
C5-N6	1.421
N6=N7	1.242
N7-C8	1.486
C8-C9	1.533
C9-C10	1.525
C10-C11	1.523
C11-C12	1.523
C12-C13	1.529
C13-C14	1.531
C14-C15	1.519
C15-O16	1.418
O16-C17	1.414
C5:C18	1.373
C18:N19	1.357
N19:C20	1.313
C20:C21	1.418
C21:C22	1.415
C22:C1	1.371
C21:C4	1.412
C13-C8	1.538
C17-C8	1.525
C1-H23	1.081
C2-H24	1.081
C3-H25	1.081
C9-H26	1.094
C9-H27	1.093
C10-H28	1.091
C10-H29	1.093
C11-H30	1.094
C11-H31	1.091
C12-H32	1.093
C12-H33	1.092
C13-H34	1.094
C14-H35	1.092
C14-H36	1.092
C15-H37	1.088
C15-H38	1.097
C17-H39	1.096
C17-H40	1.087
C18-H41	1.081
C20-H42	1.085
C22-H43	1.082

angle	value (degrees)
C2-C1-C22	120.3
C1-C2-C3	121.0
C2-C3-C4	119.5
C3-C4-C5	123.7
C3-C4-C21	119.7
C5-C4-C21	116.6
C4-C5-N6	117.4
C4-C5-C18	120.0
N6-C5-C18	122.5
C5-N6-N7	113.9
N6-N7-C8	113.8
N7-C8-C9	104.7
N7-C8-C13	105.5
N7-C8-C17	112.6

c1ccc2c(/N=N/c3ccncc3)cccc2c1

bond	length (Å)
C1:C2	1.413
C2:C3	1.371
C3:C4	1.418
C4:C5	1.425
C5-N6	1.418
N6=N7	1.252
N7-C8	1.424
C8:C9	1.393
C9:C10	1.386
C10:N11	1.339
N11:C12	1.334
C12:C13	1.390
C5:C14	1.378
C14:C15	1.405
C15:C16	1.374
C16:C17	1.415
C17:C18	1.418
C18:C1	1.369
C17:C4	1.420
C13:C8	1.388
C1-H19	1.081
C2-H20	1.081
C3-H21	1.079
C9-H22	1.079
C10-H23	1.082
C12-H24	1.082
C13-H25	1.080
C14-H26	1.080
C15-H27	1.081
C16-H28	1.082
C18-H29	1.082

angle	value (degrees)
C2-C1-C18	120.1
C1-C2-C3	120.7
C2-C3-C4	120.4
C3-C4-C5	122.7
C3-C4-C17	119.0
C5-C4-C17	118.2
C4-C5-N6	116.2
C4-C5-C14	121.0
N6-C5-C14	122.8
C5-N6-N7	114.3
N6-N7-C8	113.5
N7-C8-C9	124.8
N7-C8-C13	116.3
C9-C8-C13	118.9

c1ccc2c(/N=N/c3cncnn3)ccnc2c1

bond	length (Å)
C1:C2	1.414
C2:C3	1.370
C3:C4	1.417
C4:C5	1.419
C5-N6	1.422
N6=N7	1.252
N7-C8	1.421
C8:C9	1.402
C9:N10	1.319
N10:C11	1.341
C11:N12	1.328
N12:N13	1.331
C5:C14	1.374
C14:C15	1.407
C15:N16	1.316
N16:C17	1.361
C17:C18	1.416
C18:C1	1.369
C17:C4	1.420
N13:C8	1.324
C1-H19	1.081
C2-H20	1.081
C3-H21	1.079
C9-H22	1.080
C11-H23	1.080
C14-H24	1.079
C15-H25	1.083
C18-H26	1.080

angle	value (degrees)
C2-C1-C18	120.4
C1-C2-C3	120.7
C2-C3-C4	120.0
C3-C4-C5	123.7
C3-C4-C17	119.4
C5-C4-C17	116.9
C4-C5-N6	116.7
C4-C5-C14	119.7
N6-C5-C14	123.6
C5-N6-N7	113.8
N6-N7-C8	112.2
N7-C8-C9	124.2
N7-C8-N13	113.7
C9-C8-N13	122.1

c1ccc2c(NCC3CCOCC3)cccc2c1

bond	length (Å)
C1:C2	1.409
C2:C3	1.373
C3:C4	1.417
C4:C5	1.437
C5-N6	1.387
N6-C7	1.449
C7-C8	1.527
C8-C9	1.525
C9-C10	1.519
C10-O11	1.416
O11-C12	1.415
C12-C13	1.519
C5:C14	1.381
C14:C15	1.409
C15:C16	1.368
C16:C17	1.417
C17:C18	1.416
C18:C1	1.371
C17:C4	1.420
C13-C8	1.525
C1-H19	1.081
C2-H20	1.081
C3-H21	1.081
N6-H22	1.004
C7-H23	1.092
C7-H24	1.092
C8-H25	1.095
C9-H26	1.094
C9-H27	1.093
C10-H28	1.098
C10-H29	1.088
C12-H30	1.088
C12-H31	1.098
C13-H32	1.094
C13-H33	1.093
C14-H34	1.080
C15-H35	1.081
C16-H36	1.081
C18-H37	1.082

angle	value (degrees)
C2-C1-C18	119.8
C1-C2-C3	120.3
C2-C3-C4	121.3
C3-C4-C5	122.5
C3-C4-C17	118.4
C5-C4-C17	119.1
C4-C5-N6	118.9
C4-C5-C14	118.9
N6-C5-C14	122.1
C5-N6-C7	121.1
N6-C7-C8	115.4
C7-C8-C9	112.1
C7-C8-C13	110.7
C9-C8-C13	109.2